Geometry (calculated, gas phase, Å, at the energy minimum)

C[C@H]1SC[C@H](C#N)C[C@]1(C=O)C(C)(C)C, C12H19NOS:

34
C[C@H]1SC[C@H](C#N)C[C@]1(C=O)C(C)(C)C C12H19NOS
H 2.3374 1.7017 -0.2401
C 1.0659 0.3681 0.9861
C -2.5735 -0.7582 -1.5605
C -1.7905 -1.7776 -0.7398
H -1.3259 1.4100 -0.3071
C 0.3374 1.4412 1.7985
H 0.9341 1.6832 2.6788
H -3.1792 -1.2512 -2.3189
C -0.8859 -1.1292 0.3177
H 1.0569 1.8421 -2.1844
C 0.2573 2.1730 -1.5236
H 0.5490 -1.1050 2.5282
C 2.4188 0.9168 0.5045
H 1.8040 -1.6468 1.4024
H 0.6935 2.7700 -0.7289
C -0.5620 1.0057 -0.9749
C 1.4068 -0.7854 1.9395
H -3.2371 -0.1777 -0.9172
N -3.4944 -3.3620 0.4722
C 0.1655 -0.1395 -0.2202
H 1.5526 -0.2599 -1.9722
H 2.1712 -0.4416 2.6372
H -0.3805 -1.9397 0.8322
H 3.0394 0.1198 0.0927
H -0.4015 2.8188 -2.1024
C 1.0805 -0.8726 -1.1878
C -2.7297 -2.6817 -0.0667
H -1.5172 -0.6167 1.0476
H 2.9523 1.3282 1.3621
O 1.3284 -2.0534 -1.1108
S -1.4490 0.3432 -2.4236
H -0.6331 1.0900 2.1497
H 0.1853 2.3642 1.2424
H -1.1768 -2.3777 -1.4127

Rotational constants (GHz): 0.718, 0.466, 0.373

CC(=O)O[C@H]1C[N@]1CF, C5H8FNO2:

17
CC(=O)O[C@H]1C[N@]1CF C5H8FNO2
C 0.8236 0.1310 -0.0013
C 0.7412 -1.8798 -1.3813
H -1.6064 2.6611 1.6747
C 1.7248 -0.8290 0.6601
F 1.8644 -1.3987 -2.0594
O -0.0634 0.8605 0.8052
H -2.9402 2.3762 0.5198
N 0.5549 -1.2677 -0.1107
C -2.1459 1.9162 1.0962
O -1.4294 0.9274 -0.9797
H 0.8895 -2.9483 -1.2505
H 1.6375 -0.9812 1.7250
H 2.7032 -0.9601 0.2203
H -2.5718 1.1958 1.7925
C -1.2143 1.1973 0.1714
H -0.1244 -1.6639 -2.0020
H 1.1570 0.6633 -0.8802

Rotational constants (GHz): 3.686, 0.958, 0.834

O=C1NC(=O)[C@H](C2CCC2)[C@H]1F, C8H10FNO2:

22
O=C1NC(=O)[C@H](C2CCC2)[C@H]1F C8H10FNO2
C -1.5777 -2.0832 0.5385
F 1.7638 0.9437 1.8153
N 0.7765 2.4519 -1.0776
H 0.2530 -1.5533 -1.2683
H -2.0661 -0.7418 -1.2334
O 0.5742 0.8156 -2.6801
C -1.5180 -0.7831 -0.2957
C 0.9341 0.2301 -0.3320
O 1.0949 3.5960 0.8997
H 0.7473 3.2453 -1.6985
C 0.7353 1.1418 -1.5339
H 0.5613 -2.7799 0.8749
H -2.2702 -2.1142 1.3753
C 0.7989 1.1624 0.8636
H -1.7916 0.0813 0.3113
H 1.9765 -0.1014 -0.3631
C 0.0140 -0.9739 -0.3768
H 0.0647 -1.3404 1.7806
C 0.9261 2.5753 0.2916
C -0.0767 -1.8996 0.8551
H -1.7457 -2.9508 -0.0964
H -0.1744 1.0783 1.3499

Rotational constants (GHz): 1.420, 0.737, 0.567

OCCc1ccc(-c2ccncc2)cc1, C13H13NO:

28
OCCc1ccc(-c2ccncc2)cc1 C13H13NO
C -1.8620 -2.0481 1.5232
C 0.5100 -0.2362 1.1197
H 2.1744 -0.0489 -2.7157
C -0.7048 -0.1086 0.4402
H 2.5800 0.2964 1.2027
H -3.2928 0.8006 0.4248
H 3.9792 -0.0324 -1.2391
C 2.8771 1.8090 -1.0348
C 1.6520 0.3982 0.6541
H 0.5527 -0.8145 2.0325
C -3.1779 -0.1876 0.8476
C 3.6862 0.8165 -1.8650
H -1.6650 0.7713 -1.2664
N -4.2373 -2.0740 1.8989
H 4.5924 1.2918 -2.2349
C 0.4080 1.3056 -1.1793
C -0.7397 0.6728 -0.7150
H 3.4976 2.1592 -0.2077
C 1.6207 1.1803 -0.5023
C -4.2879 -0.8640 1.3360
O 2.9841 0.3748 -3.0118
H -0.9231 -2.5775 1.6033
H -2.9989 -3.6254 2.4302
C -3.0312 -2.6414 1.9803
H -5.2683 -0.4084 1.2785
H 2.6318 2.6687 -1.6584
H 0.3631 1.9053 -2.0793
C -1.9203 -0.7836 0.9378

Rotational constants (GHz): 1.969, 0.252, 0.244